**Acidities (computed, isolated molecules, 298.15 K, from a machine-learned potential, ±0.4 kcal/mol)**

C#CC=CCO:

ion formed,atom,deprotonation enthalpy (kcal/mol)
[C-]#CC=CCO,C,365.8
C#CC=CC[O-],O,366.5

CC(N)C(=O)NCCN:

ion formed,atom,deprotonation enthalpy (kcal/mol)
CC(N)C(=O)[N-]CCN,N,353.7
C[C-](N)C(=O)NCCN,C,374.5
CC([NH-])C(=O)NCCN,N,376.2
CC(N)C(=O)NCC[NH-],N,379.9